Heats of reaction, calculated (isolated molecules, 298.15 K, ±0.5 to 1.2 kcal/mol):

reaction	type	heat of reaction (kcal/mol)
CS(=O)(=O)CCCCO -> CS(=O)(=O)C=CCCO + [H][H]	reverse of the hydrogenation of the C=C bond	32.0
CS(=O)(=O)C1CC=CCC1CCO -> CS(=O)(=O)C=CCCO + C=CC=C	reverse of the Diels-Alder reaction with 1,3-butadiene	42.0
CS(=O)(=O)C=CCC=O + [H][H] -> CS(=O)(=O)C=CCCO	reverse of the loss of hydrogen from the alcohol	-18.8
C=CC=CS(C)(=O)=O + O -> CS(=O)(=O)C=CCCO	reverse of the loss of water	-5.6
C=CS(C)(=O)=O + CCCO -> CS(=O)(=O)C=CCCO + C	reverse of the exchange of groups with methane	-6.9
CCC=CS(C)(=O)=O + CO -> CS(=O)(=O)C=CCCO + C	reverse of the exchange of groups with methane	-5.7
CS(=O)(=O)C(Br)CCCO -> CS(=O)(=O)C=CCCO + Br	reverse of the addition of hydrogen bromide to the C=C bond	16.4
CS(=O)(=O)CC(O)CCO -> CS(=O)(=O)C=CCCO + O	reverse of the addition of water to the C=C bond	14.7
C[Si](C)(CCl)C1CNC1=O + Cl -> C[Si](C)(C)C1CNC1=O + ClCl	reverse of the chlorination of a saturated carbon	25.7
C[Si](C)(C)C1C(=O)NC1Cl + Cl -> C[Si](C)(C)C1CNC1=O + ClCl	reverse of the chlorination of a saturated carbon	31.9
NNc1cc([N+](=O)[O-])nc(C(=O)O)n1 + Nc1ccccc1 -> NNc1cc([N+](=O)[O-])nc(C(=O)Nc2ccccc2)n1 + O	reverse of the hydrolysis of the C(=O)-N bond	-7.1
NNc1nc(C(=O)Nc2ccccc2)nc([N+](=O)[O-])c1Cl + Cl -> NNc1cc([N+](=O)[O-])nc(C(=O)Nc2ccccc2)n1 + ClCl	reverse of the chlorination of the aromatic ring	23.2
NNc1cc([N+](=O)[O-])nc(C(=O)Nc2ccccc2[N+](=O)[O-])n1 + O -> NNc1cc([N+](=O)[O-])nc(C(=O)Nc2ccccc2)n1 + O[N+](=O)[O-]	reverse of the nitration of the aromatic ring with nitric acid	28.6
NNc1cc([N+](=O)[O-])nc(C(=O)Nc2ccc([N+](=O)[O-])cc2)n1 + O -> NNc1cc([N+](=O)[O-])nc(C(=O)Nc2ccccc2)n1 + O[N+](=O)[O-]	reverse of the nitration of the aromatic ring with nitric acid	31.1
NNc1cc([N+](=O)[O-])nc(C(=O)Nc2ccccc2Cl)n1 + Cl -> NNc1cc([N+](=O)[O-])nc(C(=O)Nc2ccccc2)n1 + ClCl	reverse of the chlorination of the aromatic ring	29.5
Cc1nc(NN)cc([N+](=O)[O-])n1 + O=CNc1ccccc1 -> NNc1cc([N+](=O)[O-])nc(C(=O)Nc2ccccc2)n1 + C	reverse of the exchange of groups with methane	-6.5
NNc1cc(N)nc(C(=O)Nc2ccccc2)n1 + 2 O -> NNc1cc([N+](=O)[O-])nc(C(=O)Nc2ccccc2)n1 + 3 [H][H]	reverse of the reduction of the nitro group with hydrogen	120.7
COCNC(=O)C(C)Cl + Cl -> CCC(=O)NCOC + ClCl	reverse of the chlorination of a saturated carbon	29.8
CC + COCNC(C)=O -> CCC(=O)NCOC + C	reverse of the exchange of groups with methane	-2.8
CCC(=O)O + COCN -> CCC(=O)NCOC + O	reverse of the hydrolysis of the C(=O)-N bond	-3.7
CCC(=O)NCOCCl + Cl -> CCC(=O)NCOC + ClCl	reverse of the chlorination of a saturated carbon	30.3
CCC1(Cl)CCSC2(Br)CCCN(C)C2(CO)C1 + Cl -> CCC1CCSC2(Br)CCCN(C)C2(CO)C1 + ClCl	reverse of the chlorination of a saturated carbon	28.0
CCC1CCSC2(Cl)CCCN(C)C2(CO)C1 + Br -> CCC1CCSC2(Br)CCCN(C)C2(CO)C1 + Cl	reverse of the exchange of bromine for chlorine	-3.1
CCC1CCS(=O)C2(Br)CCCN(C)C2(CO)C1 + O -> CCC1CCSC2(Br)CCCN(C)C2(CO)C1 + OO	reverse of the oxidation of the sulfur atom with hydrogen peroxide	48.0
CCC1CCSC2=CCCN(C)C2(CO)C1 + Br -> CCC1CCSC2(Br)CCCN(C)C2(CO)C1	reverse of the loss of hydrogen bromide	-7.5
CCC1CCSC2(Br)CCCN(C)C2(C=O)C1 + [H][H] -> CCC1CCSC2(Br)CCCN(C)C2(CO)C1	reverse of the loss of hydrogen from the alcohol	-18.7
CCC1CCSC2(Br)CCCN(C)C2(C)C1 + CO -> CCC1CCSC2(Br)CCCN(C)C2(CO)C1 + C	reverse of the exchange of groups with methane	-3.2
CCC1CCSC2(N)CCCN(C)C2(CO)C1 + Br -> CCC1CCSC2(Br)CCCN(C)C2(CO)C1 + N	reverse of the exchange of bromine for amino	-1.1
CC + CC1CCSC2(Br)CCCN(C)C2(CO)C1 -> CCC1CCSC2(Br)CCCN(C)C2(CO)C1 + C	reverse of the exchange of groups with methane	-4.8
CC(C)(C)c1c(NN)ccc(NC(=O)O)c1[N+](=O)[O-] + O -> CC(C)(C)c1cc(NC(=O)O)ccc1NN + O[N+](=O)[O-]	reverse of the nitration of the aromatic ring with nitric acid	20.0
CC(C)(C)c1cc(N)ccc1NN + O=C(O)O -> CC(C)(C)c1cc(NC(=O)O)ccc1NN + O	reverse of the hydrolysis of the C(=O)-N bond	-6.5
COC(=O)Nc1ccc(NN)c(C(C)(C)C)c1 + O -> CC(C)(C)c1cc(NC(=O)O)ccc1NN + CO	reverse of the esterification with methanol	4.3
CC(C)(C)c1cc(NC(=O)O)cc(Cl)c1NN + Cl -> CC(C)(C)c1cc(NC(=O)O)ccc1NN + ClCl	reverse of the chlorination of the aromatic ring	27.9
CC + CC(C)c1cc(NC(=O)O)ccc1NN -> CC(C)(C)c1cc(NC(=O)O)ccc1NN + C	reverse of the exchange of groups with methane	-0.4
CC(C)(C)c1cc(NC(=O)O)c([N+](=O)[O-])cc1NN + O -> CC(C)(C)c1cc(NC(=O)O)ccc1NN + O[N+](=O)[O-]	reverse of the nitration of the aromatic ring with nitric acid	31.6
CC(C)(C)c1cc(NC(=O)O)c(Cl)cc1NN + Cl -> CC(C)(C)c1cc(NC(=O)O)ccc1NN + ClCl	reverse of the chlorination of the aromatic ring	30.5
CC(C)C + Cc1cc(NC(=O)O)ccc1NN -> CC(C)(C)c1cc(NC(=O)O)ccc1NN + C	reverse of the exchange of groups with methane	1.7
OCC=CC(O)C(F)F -> O=C(C=CCO)C(F)F + [H][H]	reverse of the hydrogenation of the C=O bond	18.5
CC(=O)C=CCO + FCF -> O=C(C=CCO)C(F)F + C	reverse of the exchange of groups with methane	-1.0
COC(O)(C=CCO)C(F)F -> O=C(C=CCO)C(F)F + CO	reverse of the addition of methanol to the carbonyl group	9.9
O=C(CC(Cl)CO)C(F)F -> O=C(C=CCO)C(F)F + Cl	reverse of the addition of hydrogen chloride to the C=C bond	13.8
O=C(CC(Br)CO)C(F)F -> O=C(C=CCO)C(F)F + Br	reverse of the addition of hydrogen bromide to the C=C bond	16.5
O=C(C(F)F)C(O)CCO -> O=C(C=CCO)C(F)F + O	reverse of the addition of water to the C=C bond	11.1
CN=C(C=CCO)C(F)F + O -> O=C(C=CCO)C(F)F + CN	reverse of the imine formation with methylamine	3.7
O=C(C(F)F)C(Br)C(Br)CO -> O=C(C=CCO)C(F)F + BrBr	reverse of the addition of bromine to the C=C bond	23.5
C=CC(=O)C1CC1 -> C#CC(=O)C1CC1 + [H][H]	reverse of the hydrogenation of the C#C bond to C=C	44.8
C#CC(O)(O)C1CC1 -> C#CC(=O)C1CC1 + O	reverse of the hydration of the carbonyl group	1.4
C#C + CC(=O)C1CC1 -> C#CC(=O)C1CC1 + C	reverse of the exchange of groups with methane	-1.7
C#CC(=O)C1(Cl)CC1 + Cl -> C#CC(=O)C1CC1 + ClCl	reverse of the chlorination of a saturated carbon	26.0
C#CC(O)C1CC1 -> C#CC(=O)C1CC1 + [H][H]	reverse of the hydrogenation of the C=O bond	13.1
C#CC(O)(OC)C1CC1 -> C#CC(=O)C1CC1 + CO	reverse of the addition of methanol to the carbonyl group	5.8
C#CC(=NO)C1CC1 + O -> C#CC(=O)C1CC1 + NO	reverse of the oxime formation	10.2
C#CC(=O)C(C)C -> C#CC(=O)C1CC1 + [H][H]	reverse of the opening of the three-membered ring with hydrogen	35.3
CN(C)C1Cc2sccc2C(Cl)N1 + Cl -> CN(C)C1Cc2sccc2CN1 + ClCl	reverse of the chlorination of a saturated carbon	35.4
CN(C)C1Cc2sc(Cl)cc2CN1 + Cl -> CN(C)C1Cc2sccc2CN1 + ClCl	reverse of the chlorination of the aromatic ring	25.6
CN(C)C1NCc2ccsc2C1Cl + Cl -> CN(C)C1Cc2sccc2CN1 + ClCl	reverse of the chlorination of a saturated carbon	29.5
CN(C)C1Cc2scc([N+](=O)[O-])c2CN1 + O -> CN(C)C1Cc2sccc2CN1 + O[N+](=O)[O-]	reverse of the nitration of the aromatic ring with nitric acid	29.8
CN(C)C1Cc2sc([N+](=O)[O-])cc2CN1 + O -> CN(C)C1Cc2sccc2CN1 + O[N+](=O)[O-]	reverse of the nitration of the aromatic ring with nitric acid	27.3
CN(C)C1Cc2scc(Cl)c2CN1 + Cl -> CN(C)C1Cc2sccc2CN1 + ClCl	reverse of the chlorination of the aromatic ring	28.8
CN + Cc1nc(-c2ccccc2)co1 -> NCc1nc(-c2ccccc2)co1 + C	reverse of the exchange of groups with methane	-3.5
NC(Cl)c1nc(-c2ccccc2)co1 + Cl -> NCc1nc(-c2ccccc2)co1 + ClCl	reverse of the chlorination of a saturated carbon	31.6
NCc1nc(-c2cccc(Cl)c2)co1 + Cl -> NCc1nc(-c2ccccc2)co1 + ClCl	reverse of the chlorination of the aromatic ring	29.5
NCc1nc(-c2ccccc2)c([N+](=O)[O-])o1 + O -> NCc1nc(-c2ccccc2)co1 + O[N+](=O)[O-]	reverse of the nitration of the aromatic ring with nitric acid	21.6
NCc1nc(-c2ccc(Cl)cc2)co1 + Cl -> NCc1nc(-c2ccccc2)co1 + ClCl	reverse of the chlorination of the aromatic ring	29.4
NCc1nc(-c2ccccc2[N+](=O)[O-])co1 + O -> NCc1nc(-c2ccccc2)co1 + O[N+](=O)[O-]	reverse of the nitration of the aromatic ring with nitric acid	25.6
CSC(=O)CCC(N)=O -> CSC(=O)CCC#N + O	reverse of the addition of water to the C≡N bond	18.9
CSC(=O)C(Cl)CC#N + Cl -> CSC(=O)CCC#N + ClCl	reverse of the chlorination of a saturated carbon	24.9
CSC(=O)CC(Cl)C#N + Cl -> CSC(=O)CCC#N + ClCl	reverse of the chlorination of a saturated carbon	23.3
CCCC#N + CSC=O -> CSC(=O)CCC#N + C	reverse of the exchange of groups with methane	-8.5
C#N + CCCC(=O)SC -> CSC(=O)CCC#N + C	reverse of the exchange of groups with methane	-8.8
CS(=O)C(=O)CCC#N + O -> CSC(=O)CCC#N + OO	reverse of the oxidation of the sulfur atom with hydrogen peroxide	40.6
C=CCOCC=Cc1ccc(F)cc1[N+](=O)[O-] + O -> C=CCOCC=Cc1ccc(F)cc1 + O[N+](=O)[O-]	reverse of the nitration of the aromatic ring with nitric acid	25.9
C=CC + COCC=Cc1ccc(F)cc1 -> C=CCOCC=Cc1ccc(F)cc1 + C	reverse of the exchange of groups with methane	-4.2
C=CCOCCCc1ccc(F)cc1 -> C=CCOCC=Cc1ccc(F)cc1 + [H][H]	reverse of the hydrogenation of the C=C bond	27.4
Fc1ccc(C=CCOCCCBr)cc1 -> C=CCOCC=Cc1ccc(F)cc1 + Br	reverse of the addition of hydrogen bromide to the C=C bond	18.1
C=CC(Cl)OCC=Cc1ccc(F)cc1 + Cl -> C=CCOCC=Cc1ccc(F)cc1 + ClCl	reverse of the chlorination of a saturated carbon	34.5
CCCOCC=Cc1ccc(F)cc1 -> C=CCOCC=Cc1ccc(F)cc1 + [H][H]	reverse of the hydrogenation of the C=C bond	31.5
C=CCOCCC(O)c1ccc(F)cc1 -> C=CCOCC=Cc1ccc(F)cc1 + O	reverse of the addition of water to the C=C bond	9.1
C=CCOCC(Br)C(Br)c1ccc(F)cc1 -> C=CCOCC=Cc1ccc(F)cc1 + BrBr	reverse of the addition of bromine to the C=C bond	26.4